## Reaction enthalpies from bond strengths, calculated (isolated molecules, 298.15 K, bond dissociation enthalpies in kJ/mol, ±2 kJ/mol)

CC(=O)CCC(=O)OC(C)=O + C -> COC(C)=O + CC(=O)CCC=O
Broken: O-C in CC(=O)CCC(=O)OC(C)=O 382, C-H in C 438
Formed: O-C in COC(C)=O 365, C-H in CC(=O)CCC=O 378
ΔH = 820 - 743 = 77 kJ/mol

CC(=O)CCC(=O)c1ccncc1 + Cl -> O=C(Cl)c1ccncc1 + CCC(C)=O
Broken: C-C in CC(=O)CCC(=O)c1ccncc1 365, Cl-H in Cl 431
Formed: C-Cl in O=C(Cl)c1ccncc1 352, C-H in CCC(C)=O 425
ΔH = 796 - 777 = 19 kJ/mol